# Proton affinities, computed (gas phase, 298.15 K, ±0.6 kcal/mol)

## COC(=O)OCOC(F)(F)F

ion formed,atom,proton affinity (kcal/mol)
COC(=[OH+])OCOC(F)(F)F,O,191.8
COC(=O)[OH+]COC(F)(F)F,O,171.0
C[OH+]C(=O)OCOC(F)(F)F,O,169.6

## CC(=O)Oc1ccncc1C(C)(C)C

ion formed,atom,proton affinity (kcal/mol)
CC(=O)Oc1cc[nH+]cc1C(C)(C)C,N,230.4
CC(=[OH+])Oc1ccncc1C(C)(C)C,O,196.6

## CSc1c[nH]c(Cc2ccccc2)n1

ion formed,atom,proton affinity (kcal/mol)
CSc1c[nH]c(Cc2ccccc2)[nH+]1,N,234.5
C[SH+]c1c[nH]c(Cc2ccccc2)n1,S,210.3